Vibrations (calculated, gas phase, harmonic)

O=C[C@H](/C=C/C(F)F)C(F)F, C6H6F4O:

Vibrational wavenumbers, cm⁻¹: 29, 63, 71, 77, 100, 137, 192, 248, 282, 301, 434, 468, 512, 558, 599, 684, 699, 839, 859, 961, 996, 1058, 1091, 1098, 1111, 1154, 1176, 1187, 1244, 1292, 1324, 1332, 1374, 1400, 1410, 1423, 1440, 1740, 1782, 2990, 3051, 3107, 3113, 3174, 3179
Zero-point energy: 307.2 kJ/mol
Entropy at 298.15 K (vibrations below 60 cm^-1 counted as 60): 450.1 J/(mol K)
Rotational constants (GHz): 1.792, 0.488, 0.423

CC(=O)O[C@](N)(O)Cc1ccc(N)cc1, C10H14N2O3:

Vibrational wavenumbers, cm⁻¹: 35, 51, 55, 69, 109, 124, 159, 194, 262, 277, 310, 333, 342, 355, 375, 411, 420, 468, 511, 512, 526, 558, 595, 626, 637, 652, 674, 735, 779, 808, 832, 834, 852, 868, 888, 952, 959, 974, 983, 1035, 1037, 1072, 1075, 1096, 1144, 1186, 1200, 1230, 1236, 1286, 1306, 1325, 1346, 1359, 1382, 1414, 1472, 1479, 1482, 1487, 1494, 1561, 1632, 1657, 1660, 1676, 1754, 3065, 3076, 3132, 3141, 3169, 3170, 3180, 3186, 3191, 3518, 3566, 3611, 3668, 3757
Zero-point energy: 625.7 kJ/mol
Entropy at 298.15 K (vibrations below 60 cm^-1 counted as 60): 509.7 J/(mol K)
Rotational constants (GHz): 1.173, 0.333, 0.292

C1=C[C@H](c2ccccc2)[C@H](c2ccccc2)CC1, C18H18:

Vibrational wavenumbers, cm⁻¹: 34, 40, 60, 82, 103, 136, 205, 230, 247, 267, 333, 343, 409, 409, 415, 455, 517, 529, 560, 593, 626, 627, 655, 709, 712, 714, 734, 765, 779, 800, 857, 862, 863, 884, 918, 928, 936, 985, 986, 990, 992, 999, 1004, 1005, 1019, 1020, 1048, 1052, 1056, 1076, 1089, 1103, 1116, 1165, 1172, 1172, 1200, 1201, 1204, 1224, 1237, 1251, 1283, 1308, 1325, 1329, 1343, 1348, 1359, 1374, 1378, 1409, 1425, 1483, 1486, 1488, 1502, 1530, 1533, 1630, 1631, 1650, 1653, 1701, 3007, 3014, 3023, 3040, 3062, 3088, 3148, 3161, 3170, 3170, 3176, 3178, 3186, 3187, 3194, 3196, 3205, 3206
Zero-point energy: 809.2 kJ/mol
Entropy at 298.15 K (vibrations below 60 cm^-1 counted as 60): 502.6 J/(mol K)
Rotational constants (GHz): 0.536, 0.431, 0.287

C1=C[C@H](c2ccccc2)[C@@H](c2ccccc2)CC1, C18H18:

Vibrational wavenumbers, cm⁻¹: 31, 34, 43, 77, 96, 126, 204, 233, 236, 255, 334, 345, 381, 410, 410, 448, 524, 542, 557, 591, 626, 628, 631, 692, 710, 712, 732, 770, 774, 815, 857, 858, 865, 887, 921, 924, 943, 980, 986, 987, 989, 1003, 1004, 1007, 1019, 1019, 1049, 1051, 1055, 1089, 1096, 1102, 1113, 1171, 1172, 1184, 1199, 1201, 1213, 1220, 1233, 1248, 1283, 1294, 1307, 1340, 1343, 1354, 1362, 1369, 1378, 1399, 1424, 1483, 1487, 1488, 1496, 1531, 1533, 1631, 1631, 1652, 1653, 1699, 3000, 3015, 3016, 3032, 3064, 3085, 3148, 3167, 3169, 3170, 3171, 3171, 3183, 3184, 3193, 3193, 3205, 3206
Zero-point energy: 808.2 kJ/mol
Entropy at 298.15 K (vibrations below 60 cm^-1 counted as 60): 506.3 J/(mol K)
Rotational constants (GHz): 0.476, 0.447, 0.266

Cc1ccc(/C=C(/O)CCF)cc1, C11H13FO:

Vibrational wavenumbers, cm⁻¹: 23, 46, 67, 72, 100, 125, 188, 235, 302, 336, 341, 391, 401, 417, 442, 480, 518, 579, 632, 654, 725, 770, 808, 817, 848, 861, 875, 895, 968, 997, 1008, 1015, 1041, 1056, 1064, 1103, 1132, 1196, 1206, 1226, 1232, 1245, 1284, 1294, 1316, 1345, 1364, 1417, 1424, 1437, 1450, 1476, 1496, 1501, 1521, 1556, 1612, 1663, 1726, 3037, 3042, 3073, 3103, 3122, 3125, 3126, 3140, 3166, 3170, 3183, 3206, 3824
Zero-point energy: 566.1 kJ/mol
Entropy at 298.15 K (vibrations below 60 cm^-1 counted as 60): 475.9 J/(mol K)
Rotational constants (GHz): 1.565, 0.418, 0.348

C[Si](C)(C)[C@H]1C=C(Cl)C1, C7H13ClSi:

Vibrational wavenumbers, cm⁻¹: 36, 58, 116, 134, 152, 159, 169, 197, 205, 215, 261, 323, 354, 394, 513, 592, 664, 676, 701, 703, 763, 764, 832, 862, 863, 869, 897, 917, 954, 983, 1080, 1148, 1168, 1193, 1224, 1268, 1288, 1290, 1297, 1457, 1459, 1460, 1468, 1471, 1477, 1481, 1626, 3026, 3026, 3029, 3033, 3061, 3108, 3109, 3109, 3110, 3111, 3114, 3119, 3220
Zero-point energy: 468.7 kJ/mol
Entropy at 298.15 K (vibrations below 60 cm^-1 counted as 60): 460.4 J/(mol K)
Rotational constants (GHz): 2.357, 0.566, 0.553